# Vibrations, computed (isolated molecules, harmonic)

## c1nnoc1CC[C@]12COC[C@H]1CC[C@H]1CCNCC[C@@H]12, C16H25N3O2

Harmonic vibrations (cm^-1): 27, 38, 43, 68, 92, 106, 138, 159, 175, 198, 212, 231, 244, 272, 301, 317, 344, 358, 368, 398, 404, 431, 470, 498, 520, 542, 578, 639, 669, 691, 693, 716, 743, 761, 765, 781, 804, 823, 837, 864, 897, 906, 941, 951, 961, 973, 981, 996, 1001, 1023, 1030, 1042, 1051, 1053, 1062, 1068, 1095, 1105, 1111, 1125, 1130, 1146, 1154, 1172, 1188, 1192, 1205, 1228, 1241, 1244, 1251, 1259, 1271, 1278, 1284, 1300, 1313, 1317, 1331, 1338, 1341, 1345, 1357, 1365, 1368, 1380, 1385, 1388, 1390, 1401, 1406, 1412, 1422, 1435, 1438, 1476, 1479, 1491, 1492, 1496, 1499, 1508, 1509, 1510, 1517, 1528, 1624, 2921, 2935, 2976, 2993, 3002, 3021, 3025, 3026, 3028, 3034, 3039, 3042, 3062, 3063, 3071, 3076, 3079, 3082, 3084, 3086, 3090, 3096, 3128, 3295, 3541
Zero-point energy: 1066.4 kJ/mol
Entropy at 298.15 K (vibrations below 60 cm^-1 counted as 60): 574.5 J/(mol K)
Rotational constants (GHz): 0.447, 0.191, 0.164

## c1nnoc1CC[C@]12COC[C@H]1CC[C@@H]1CCNCC[C@@H]12, C16H25N3O2

Harmonic vibrations (cm^-1): 20, 38, 42, 69, 90, 117, 143, 154, 197, 206, 237, 248, 259, 276, 306, 327, 337, 347, 382, 388, 413, 425, 486, 503, 531, 551, 576, 617, 634, 658, 684, 693, 720, 749, 768, 771, 798, 821, 835, 866, 899, 910, 932, 956, 969, 973, 980, 991, 1004, 1027, 1029, 1039, 1046, 1056, 1063, 1080, 1096, 1105, 1107, 1113, 1121, 1145, 1152, 1152, 1183, 1195, 1213, 1218, 1236, 1242, 1250, 1253, 1278, 1292, 1295, 1308, 1318, 1325, 1332, 1340, 1357, 1360, 1366, 1372, 1375, 1378, 1382, 1385, 1390, 1398, 1403, 1408, 1409, 1415, 1439, 1475, 1476, 1486, 1490, 1496, 1499, 1505, 1509, 1513, 1516, 1525, 1624, 2976, 2981, 2988, 3002, 3012, 3015, 3019, 3023, 3026, 3028, 3043, 3044, 3062, 3070, 3072, 3076, 3077, 3079, 3080, 3091, 3099, 3119, 3124, 3296, 3520
Zero-point energy: 1067.0 kJ/mol
Entropy at 298.15 K (vibrations below 60 cm^-1 counted as 60): 570.8 J/(mol K)
Rotational constants (GHz): 0.381, 0.219, 0.175

## c1nnoc1CC[C@]12COC[C@@H]1CC[C@H]1CCNCC[C@H]12, C16H25N3O2

Harmonic vibrations (cm^-1): 32, 48, 70, 92, 104, 126, 155, 168, 178, 204, 230, 247, 266, 282, 288, 310, 320, 348, 388, 400, 422, 451, 471, 504, 526, 550, 614, 626, 634, 648, 686, 701, 719, 732, 746, 769, 814, 845, 854, 880, 894, 904, 921, 931, 946, 956, 975, 980, 997, 1020, 1021, 1040, 1043, 1058, 1064, 1072, 1074, 1099, 1109, 1123, 1137, 1153, 1170, 1171, 1190, 1199, 1206, 1214, 1230, 1243, 1248, 1252, 1267, 1277, 1284, 1296, 1307, 1330, 1335, 1337, 1352, 1362, 1369, 1369, 1373, 1376, 1387, 1390, 1397, 1400, 1416, 1422, 1427, 1428, 1436, 1480, 1481, 1483, 1500, 1502, 1507, 1509, 1512, 1526, 1527, 1541, 1618, 2966, 2969, 3016, 3020, 3023, 3026, 3027, 3029, 3036, 3039, 3040, 3047, 3048, 3069, 3070, 3072, 3073, 3081, 3083, 3086, 3088, 3096, 3120, 3292, 3562
Zero-point energy: 1068.3 kJ/mol
Entropy at 298.15 K (vibrations below 60 cm^-1 counted as 60): 562.9 J/(mol K)
Rotational constants (GHz): 0.372, 0.312, 0.217

## O=C(OCC1CC1)[C@H](O)c1ccccc1, C12H14O3

Harmonic vibrations (cm^-1): 17, 23, 47, 69, 93, 106, 204, 219, 236, 283, 332, 345, 370, 407, 419, 445, 500, 554, 609, 626, 687, 708, 738, 779, 788, 817, 852, 860, 873, 908, 935, 952, 954, 990, 1003, 1007, 1019, 1043, 1049, 1058, 1087, 1094, 1137, 1140, 1173, 1195, 1204, 1212, 1219, 1229, 1242, 1296, 1311, 1317, 1345, 1370, 1384, 1438, 1451, 1477, 1488, 1502, 1521, 1531, 1636, 1652, 1778, 3055, 3082, 3140, 3148, 3156, 3175, 3176, 3184, 3193, 3204, 3210, 3236, 3252, 3734
Zero-point energy: 629.8 kJ/mol
Entropy at 298.15 K (vibrations below 60 cm^-1 counted as 60): 493.5 J/(mol K)
Rotational constants (GHz): 0.802, 0.471, 0.369

## C=CC[C@H]1N[C@H]1[S@](C)=O, C6H11NOS

Harmonic vibrations (cm^-1): 46, 56, 90, 153, 171, 222, 253, 271, 320, 377, 419, 455, 512, 641, 700, 731, 822, 898, 926, 940, 941, 953, 955, 975, 1028, 1031, 1095, 1109, 1128, 1171, 1209, 1248, 1283, 1313, 1325, 1334, 1354, 1458, 1460, 1462, 1473, 1489, 1696, 3043, 3047, 3094, 3133, 3140, 3146, 3147, 3150, 3160, 3236, 3525
Zero-point energy: 432.5 kJ/mol
Entropy at 298.15 K (vibrations below 60 cm^-1 counted as 60): 421.7 J/(mol K)
Rotational constants (GHz): 2.410, 0.890, 0.707

## C=CC[C@H]1N[C@@H]1[S@](C)=O, C6H11NOS

Harmonic vibrations (cm^-1): 56, 67, 94, 130, 193, 214, 226, 273, 344, 382, 404, 495, 531, 687, 699, 715, 807, 849, 932, 939, 942, 962, 979, 1023, 1033, 1058, 1089, 1099, 1150, 1171, 1218, 1270, 1286, 1312, 1319, 1334, 1362, 1454, 1457, 1466, 1471, 1486, 1694, 3028, 3043, 3076, 3140, 3145, 3148, 3158, 3161, 3173, 3233, 3422
Zero-point energy: 433.0 kJ/mol
Entropy at 298.15 K (vibrations below 60 cm^-1 counted as 60): 420.7 J/(mol K)
Rotational constants (GHz): 3.088, 0.727, 0.666